## Calculated deprotonation enthalpies (isolated molecules, 298.15 K, machine-learned potential, ±0.5 kcal/mol)

### O=C(O)C1CNCCO1

ion formed: atom; deprotonation enthalpy (kcal/mol)
- O=C([O-])C1CNCCO1: O; 339.0
- O=C(O)[C-]1CNCCO1: C; 366.8
- O=C(O)C1C[N-]CCO1: N; 373.7

### O=C(O)N1CCOC(Br)C1

- O=C([O-])N1CCOC(Br)C1: O; 337.2

### O=C(O)N1CCOC(C(F)(F)F)C1

- O=C([O-])N1CCOC(C(F)(F)F)C1: O; 335.0

### O=C(O)N1CCOC(C2CC2)C1

- O=C([O-])N1CCOC(C2CC2)C1: O; 341.9